Computed effects of one substituent (gas phase, 298.15 K, from a machine-learned potential, ±2 kJ/mol):

Bond dissociation enthalpy

substituent: molecule; product; bond dissociation enthalpy (kJ/mol)
2-thienyl: O=C=C(Cc1cccs1)C1CC1; O=C=C([CH]c1cccs1)C1CC1 + [H]; 330
phenyl: O=C=C(Cc1ccccc1)C1CC1; O=C=C([CH]c1ccccc1)C1CC1 + [H]; 339
methoxycarbonyl: COC(=O)CC(=C=O)C1CC1; COC(=O)[CH]C(=C=O)C1CC1 + [H]; 347
carbamoyl: NC(=O)CC(=C=O)C1CC1; NC(=O)[CH]C(=C=O)C1CC1 + [H]; 352
H: CC(=C=O)C1CC1; [CH2]C(=C=O)C1CC1 + [H]; 378
chloro: O=C=C(CCl)C1CC1; O=C=C([CH]Cl)C1CC1 + [H]; 378
acetoxy: CC(=O)OCC(=C=O)C1CC1; CC(=O)O[CH]C(=C=O)C1CC1 + [H]; 386

Deprotonation enthalpy

substituent: molecule; product; deprotonation enthalpy (kJ/mol)
nitro: CN(C)COC(=O)C(O)[N+](=O)[O-]; CN(C)COC(=O)[C-](O)[N+](=O)[O-]; 1410
cyano: CN(C)COC(=O)C(O)C#N; CN(C)COC(=O)[C-](O)C#N; 1427
carboxy: CN(C)COC(=O)C(O)C(=O)O; CN(C)COC(=O)[C-](O)C(=O)O; 1436
methylsulfonyl: CN(C)COC(=O)C(O)S(C)(=O)=O; CN(C)COC(=O)[C-](O)S(C)(=O)=O; 1457
vinyl: C=CC(O)C(=O)OCN(C)C; C=C[C-](O)C(=O)OCN(C)C; 1479
methylthio: CSC(O)C(=O)OCN(C)C; CS[C-](O)C(=O)OCN(C)C; 1518
aminomethyl: CN(C)COC(=O)C(O)CN; CN(C)COC(=O)[C-](O)CN; 1527
chloro: CN(C)COC(=O)C(O)Cl; CN(C)COC(=O)[C-](O)Cl; 1535
benzyl: CN(C)COC(=O)C(O)Cc1ccccc1; CN(C)COC(=O)[C-](O)Cc1ccccc1; 1536
cyclopropyl: CN(C)COC(=O)C(O)C1CC1; CN(C)COC(=O)[C-](O)C1CC1; 1537
isopropyl: CC(C)C(O)C(=O)OCN(C)C; CC(C)[C-](O)C(=O)OCN(C)C; 1539
methoxy: COC(O)C(=O)OCN(C)C; CO[C-](O)C(=O)OCN(C)C; 1560

Proton affinity

substituent: molecule; product; proton affinity (kJ/mol)
cyanomethyl: N#CCC(O)CCc1ccccc1; N#CCC([OH2+])CCc1ccccc1; 818
fluoromethyl: OC(CF)CCc1ccccc1; [OH2+]C(CF)CCc1ccccc1; 831
hydroxy: OC(O)CCc1ccccc1; OC([OH2+])CCc1ccccc1; 833
chloromethyl: OC(CCl)CCc1ccccc1; [OH2+]C(CCl)CCc1ccccc1; 835
H: OCCCc1ccccc1; [OH2+]CCCc1ccccc1; 837
methylthio: CSC(O)CCc1ccccc1; CSC([OH2+])CCc1ccccc1; 839
methyl: CC(O)CCc1ccccc1; CC([OH2+])CCc1ccccc1; 849
ethyl: CCC(O)CCc1ccccc1; CCC([OH2+])CCc1ccccc1; 854
trimethylsilyl: C[Si](C)(C)C(O)CCc1ccccc1; C[Si](C)(C)C([OH2+])CCc1ccccc1; 870